# Electron affinities of radicals (calculated, isolated molecules, 298.15 K, ±0.4 kcal/mol)

radical: anion | electron affinity (kcal/mol)
O=C1C[C]1O: O=C1C[C-]1O | 37.2
O=C1C[C]1C1CC1: O=C1C[C-]1C1CC1 | 40.9
O=C1C[C]1C1CCC1: O=C1C[C-]1C1CCC1 | 42.9
O=C1C[C]1Cl: O=C1C[C-]1Cl | 53.2